A distorted molecule: calculated positions (Å) and forces (kJ/mol/Å, ±0.9); atoms in the order of the SMILES, hydrogens last

COC(=O)CC(=O)N(C)CB(O)O

Energy above the relaxed shape: 241.2 kJ/mol

atom x y z Fx Fy Fz
C1 -2.724 2.099 2.664 -367.4 89.7 197.4
O2 -2.622 0.937 2.023 245.9 -369.3 -253.8
C3 -1.513 0.915 1.119 -309.7 72.7 153.8
O4 -0.953 1.947 0.907 97.6 -42.8 -41.5
C5 -1.458 -0.420 0.481 -68.0 394.0 -629.7
C6 -0.474 -0.382 -0.789 347.4 12.1 915.7
O7 -0.823 -0.454 -1.880 -192.2 -22.1 -586.1
N8 0.865 -0.332 -0.347 -188.6 4.1 -384.8
C9 1.316 -0.187 0.984 203.6 -367.4 -62.1
C10 1.861 -0.094 -1.495 -170.8 -200.8 183.3
B11 2.016 -1.345 -2.389 174.6 -346.6 -149.5
O12 3.315 -1.884 -2.569 -103.2 450.5 326.7
O13 1.058 -2.100 -3.037 -227.4 297.6 129.1
H14 -3.022 2.846 2.000 -24.6 153.9 -85.1
H15 -1.918 2.369 3.222 251.3 77.0 118.8
H16 -3.550 1.950 3.396 37.3 23.9 -44.3
H17 -2.403 -0.615 -0.056 -0.2 31.4 68.0
H18 -1.291 -1.178 1.055 112.9 -412.9 357.4
H19 2.292 -0.814 0.997 -155.3 59.9 59.6
H20 1.642 0.749 1.155 68.5 335.6 84.3
H21 0.620 -0.530 1.724 -11.2 -17.6 19.2
H22 2.786 0.104 -1.051 124.5 81.5 42.9
H23 1.452 0.637 -2.105 -37.0 195.5 -81.4
H24 3.368 -2.573 -3.133 -8.2 -322.9 -265.4
H25 0.184 -1.545 -2.845 200.4 -176.8 -72.5